Computed deprotonation enthalpies (gas phase, 298.15 K, ±0.6 kcal/mol)

**C#Cc1nnc2noc([Si](C)(C)C)c2c1C=C**

ion formed	atom	deprotonation enthalpy (kcal/mol)
[C-]#Cc1nnc2noc([Si](C)(C)C)c2c1C=C	C	357.0

**C#Cc1nncc(C(C)C)c1C(=O)Oc1cnc(Br)nc1**

ion formed	atom	deprotonation enthalpy (kcal/mol)
[C-]#Cc1nncc(C(C)C)c1C(=O)Oc1cnc(Br)nc1	C	349.2

**C#Cc1nncc(NC(C)=O)n1**

ion formed	atom	deprotonation enthalpy (kcal/mol)
C#Cc1nncc([N-]C(C)=O)n1	N	333.1
C#Cc1nncc(NC([CH2-])=O)n1	C	349.4
[C-]#Cc1nncc(NC(C)=O)n1	C	360.1

**C#Cc1nncc(OCC)c1O**

ion formed	atom	deprotonation enthalpy (kcal/mol)
C#Cc1nncc(OCC)c1[O-]	O	329.0
[C-]#Cc1nncc(OCC)c1O	C	353.9